# Enthalpies of isomers of C13H26NO2PS, calculated (gas phase, 298.15 K, ±1.2 kJ/mol)

| isomer | relative enthalpy (kJ/mol) |
| --- | --- |
| CP(C)[C@@H]1CC[C@@H](OC[C@H]2NCCC[C@H]2S)CO1 | 0 |
| CP(C)[C@@H]1CC[C@@H](OC[C@H]2NCCC[C@@H]2S)CO1 | 0 |
| CP(C)[C@@H]1CC[C@@H](OC[C@@H]2NCCC[C@H]2S)CO1 | 12 |